**Computed isomers (gas phase, 298.15 K, from a machine-learned potential, ±1 kJ/mol)**

C8H12N4S

| isomer | enthalpy above the lowest of these (kJ/mol) |
| --- | --- |
| C(=N/c1ncns1)/[C@@H]1CCCCN1 | 2 |
| C(=N\c1ncns1)/[C@@H]1CCCCN1 | 0 |

C4H9NO

| isomer | enthalpy above the lowest of these (kJ/mol) |
| --- | --- |
| CO[C@@H]1N[C@H]1C | 1 |
| CO[C@@H]1N[C@@H]1C | 0 |

C10H8F3NO3

| isomer | enthalpy above the lowest of these (kJ/mol) |
| --- | --- |
| O=C(/C=C(/O)c1ccncc1)COC(F)(F)F | 56 |
| O=C(/C=C(\O)c1ccncc1)COC(F)(F)F | 0 |

C17H17N

| isomer | enthalpy above the lowest of these (kJ/mol) |
| --- | --- |
| Nc1ccc(/C=C(/c2ccccc2)C2CC2)cc1 | 1 |
| Nc1ccc(/C=C(\c2ccccc2)C2CC2)cc1 | 0 |